## Calculated reaction enthalpies from bond strengths (isolated molecules, 298.15 K, bond dissociation enthalpies in kJ/mol, machine-learned potential, ±2 kJ/mol)

C=CN1CCOC(N(C)C)C1 + ClCl (chlorine) -> C=CN1CCOC(Cl)(N(C)C)C1 + Cl (hydrogen chloride): ΔH -147.8 kJ/mol
  broken: C-H in C=CN1CCOC(N(C)C)C1 393.1, Cl-Cl in ClCl (chlorine) 242.0
  formed: C-Cl in C=CN1CCOC(Cl)(N(C)C)C1 351.8, H-Cl in Cl (hydrogen chloride) 431.1

CCCc1cccc([N+](=O)[O-])c1 + BrBr (bromine) -> O=[N+]([O-])c1cccc(Br)c1 + CCCBr: ΔH -11.3 kJ/mol
  broken: C-C in CCCc1cccc([N+](=O)[O-])c1 435.5, Br-Br in BrBr (bromine) 192.5
  formed: C-Br in O=[N+]([O-])c1cccc(Br)c1 340.5, C-Br in CCCBr 298.8